**Computed electron affinities of radicals (isolated molecules, 298.15 K, from a machine-learned potential, ±2 kJ/mol)**

| radical | anion | electron affinity (kJ/mol) |
| --- | --- | --- |
| [CH2]C(=O)NC(N)C(=O)OCCl | [CH2-]C(=O)NC(N)C(=O)OCCl | 213 |
| CC(=O)N[C](N)C(=O)OCCl | CC(=O)N[C-](N)C(=O)OCCl | 178 |
| CC(=O)NC([NH])C(=O)OCCl | CC(=O)NC([NH-])C(=O)OCCl | 200 |
| [NH]c1cnc(O)[nH]1 | [NH-]c1cnc(O)[nH]1 | 89 |
| Nc1cnc([O])[nH]1 | Nc1cnc([O-])[nH]1 | 159 |
| NC1=CN=C(O)[N]1 | Nc1cnc(O)[n-]1 | 169 |
| NC[CH]C(=O)Nc1cccc(O)c1 | NC[CH-]C(=O)Nc1cccc(O)c1 | 186 |
| NCCC(=O)[N]c1cccc(O)c1 | NCCC(=O)[N-]c1cccc(O)c1 | 278 |
| NCCC(=O)Nc1cccc([O])c1 | NCCC(=O)Nc1cccc([O-])c1 | 245 |
| [CH2]S(=O)(=O)c1nnnn1C(=O)c1cnnnc1 | [CH2-]S(=O)(=O)c1nnnn1C(=O)c1cnnnc1 | 358 |